## Geometry (calculated, isolated molecules, Å, at the energy minimum)

### O=C(O)n1ccc(NC(=O)[C@@]23CCC[C@H](/C=N/O)[C@H]2CC3)c1, C15H19N3O4

41
O=C(O)n1ccc(NC(=O)[C@@]23CCC[C@H](/C=N/O)[C@H]2CC3)c1
O 3.870 -1.511 -5.484
C 2.898 -1.326 -4.803
O 1.644 -1.230 -5.271
N 2.926 -1.182 -3.429
C 4.094 -1.242 -2.694
C 3.773 -1.059 -1.386
C 2.351 -0.881 -1.315
N 1.675 -0.663 -0.115
C 0.327 -0.480 0.007
O -0.407 -0.493 -0.967
C -0.132 -0.323 1.457
C 0.600 0.817 2.148
C 0.124 2.107 1.454
C -1.402 2.299 1.453
C -2.182 1.111 0.864
C -3.662 1.229 1.023
N -4.184 2.198 1.661
O -5.585 2.069 1.690
C -1.641 -0.104 1.599
C -1.853 -1.624 1.453
C -0.399 -1.765 1.996
C 1.842 -0.959 -2.581
H 1.714 -1.337 -6.226
H 5.032 -1.408 -3.189
H 4.463 -1.051 -0.559
H 2.227 -0.672 0.723
H 0.318 0.827 3.204
H 1.690 0.754 2.108
H 0.488 2.098 0.422
H 0.583 2.972 1.935
H -1.745 2.453 2.479
H -1.649 3.211 0.909
H -1.966 1.003 -0.201
H -4.299 0.456 0.596
H -5.853 2.850 2.179
H -1.791 0.103 2.667
H -2.651 -2.078 2.035
H -1.916 -1.939 0.415
H 0.220 -2.572 1.607
H -0.382 -1.779 3.086
H 0.841 -0.878 -2.949

Rotational constants (GHz): 0.588, 0.121, 0.112

### O=NCCC(F)(F)F, C3H4F3NO

12
O=NCCC(F)(F)F
O 2.410 1.161 0.248
N 2.244 0.049 0.683
C 0.869 -0.480 0.482
C -0.070 0.465 -0.234
C -1.438 -0.136 -0.387
F -1.406 -1.275 -1.092
F -2.269 0.698 -1.017
F -1.990 -0.426 0.800
H 0.520 -0.740 1.483
H 1.007 -1.420 -0.054
H -0.177 1.399 0.314
H 0.300 0.706 -1.228

Rotational constants (GHz): 4.370, 1.072, 1.026

### CCc1cncnc1CC[C@@H]1CCN[C@@H]2CSCC[C@@H]12, C16H25N3S

45
CCc1cncnc1CC[C@@H]1CCN[C@@H]2CSCC[C@@H]12
C 2.533 2.870 2.992
C 1.175 2.251 3.319
C 1.252 0.757 3.458
C 1.412 0.167 4.707
N 1.516 -1.149 4.897
C 1.453 -1.886 3.790
N 1.300 -1.447 2.544
C 1.205 -0.121 2.371
C 0.987 0.325 0.957
C -0.485 0.167 0.561
C -0.755 0.416 -0.930
C -2.003 1.275 -1.120
C -2.290 1.508 -2.590
N -2.441 0.221 -3.253
C -1.220 -0.576 -3.196
C -1.449 -1.837 -4.015
S 0.014 -2.881 -4.118
C 0.239 -3.093 -2.341
C 0.356 -1.767 -1.607
C -0.889 -0.888 -1.733
H 2.454 3.951 2.884
H 3.249 2.657 3.785
H 2.936 2.463 2.065
H 0.802 2.670 4.255
H 0.449 2.518 2.550
H 1.453 0.786 5.597
H 1.533 -2.958 3.918
H 1.289 1.363 0.818
H 1.613 -0.290 0.313
H -1.076 0.866 1.160
H -0.821 -0.834 0.842
H 0.096 0.970 -1.349
H -2.859 0.771 -0.664
H -1.871 2.232 -0.610
H -3.211 2.076 -2.717
H -1.468 2.101 -3.024
H -2.700 0.363 -4.221
H -0.360 -0.036 -3.627
H -1.707 -1.575 -5.043
H -2.281 -2.402 -3.592
H -0.595 -3.678 -1.947
H 1.147 -3.683 -2.220
H 0.541 -1.981 -0.552
H 1.226 -1.224 -1.988
H -1.747 -1.439 -1.326

Rotational constants (GHz): 0.545, 0.147, 0.125

### CCc1cncnc1CC[C@@H]1CCN[C@H]2CSCC[C@H]12, C16H25N3S

45
CCc1cncnc1CC[C@@H]1CCN[C@H]2CSCC[C@H]12
C 3.773 -2.862 0.142
C 3.108 -1.674 -0.553
C 3.086 -0.456 0.327
C 4.136 0.455 0.294
N 4.215 1.524 1.088
C 3.205 1.668 1.942
N 2.142 0.877 2.067
C 2.074 -0.188 1.256
C 0.840 -1.035 1.372
C -0.229 -0.661 0.332
C -0.672 0.805 0.374
C -1.341 1.197 1.695
C -2.728 0.588 1.829
N -3.553 0.984 0.688
C -2.992 0.502 -0.570
C -3.924 0.847 -1.716
S -3.431 -0.003 -3.247
C -1.664 -0.254 -2.907
C -1.049 0.933 -2.180
C -1.630 1.170 -0.771
H 3.774 -3.741 -0.500
H 4.805 -2.624 0.398
H 3.254 -3.114 1.066
H 2.096 -1.942 -0.855
H 3.653 -1.437 -1.468
H 4.950 0.317 -0.409
H 3.249 2.522 2.606
H 1.095 -2.088 1.246
H 0.445 -0.910 2.378
H 0.162 -0.882 -0.664
H -1.082 -1.325 0.480
H 0.223 1.422 0.255
H -1.444 2.284 1.720
H -0.718 0.916 2.544
H -3.206 0.950 2.739
H -2.649 -0.506 1.915
H -4.486 0.606 0.801
H -2.870 -0.592 -0.553
H -4.940 0.517 -1.498
H -3.940 1.927 -1.865
H -1.205 -0.388 -3.885
H -1.528 -1.177 -2.344
H -1.206 1.819 -2.795
H 0.033 0.790 -2.110
H -1.830 2.240 -0.665

Rotational constants (GHz): 0.531, 0.174, 0.152